**Deprotonation enthalpies, computed (isolated molecules, 298.15 K, ±1.9 kJ/mol)**

COCC=NCCN:

ion formed,atom,deprotonation enthalpy (kJ/mol)
COCC=NCC[NH-],N,1627

COCC=NCN:

ion formed,atom,deprotonation enthalpy (kJ/mol)
COCC=NC[NH-],N,1624